Acidities, calculated (isolated molecules, 298.15 K, from a machine-learned potential, ±0.5 kcal/mol)

**CCNC(=O)NC**

ion formed	atom	deprotonation enthalpy (kcal/mol)
CC[N-]C(=O)NC	N	361.9
CCNC(=O)[N-]C	N	362.1

**COCC#CCC(=O)O**

ion formed	atom	deprotonation enthalpy (kcal/mol)
COCC#CCC(=O)[O-]	O	336.8
COCC#C[CH-]C(=O)O	C	347.5